Reaction thermochemistry, computed (isolated molecules, 298.15 K, from a machine-learned potential, ±0.8 kcal/mol)

| reaction | type | ΔH (kcal/mol) | Gibbs energy of reaction (kcal/mol) |
| --- | --- | --- | --- |
| CC(C)(C)CNc1cccc(Cl)c1 + ClCl (chlorine) ⇌ CC(C)(C)CNc1cc(Cl)cc(Cl)c1 + Cl (hydrogen chloride) | chlorination of the aromatic ring | -29.2 | -28.6 |
| COC(=O)CC(Cl)C1CCC1 + ClCl (chlorine) ⇌ COC(=O)C(Cl)C(Cl)C1CCC1 + Cl (hydrogen chloride) | chlorination of a saturated carbon | -24.8 | -24.0 |
| c1ccc(-c2ccsc2)cc1 + O[N+](=O)[O-] (nitric acid) ⇌ O=[N+]([O-])c1sccc1-c1ccccc1 + O (water) | nitration of the aromatic ring with nitric acid | -23.5 | -21.9 |
| CCOB(O)O + ClCl (chlorine) ⇌ CC(Cl)OB(O)O + Cl (hydrogen chloride) | chlorination of a saturated carbon | -32.7 | -32.0 |